Geometry, calculated (gas phase, Å, at the energy minimum)

16
C6H10
H 1.088 2.081 -2.742
H -0.254 2.164 -1.597
H 1.173 0.613 0.812
H -0.155 -0.476 2.555
H 0.378 -0.222 -2.046
H -1.954 -1.985 3.208
H -2.304 -2.352 1.431
C -0.371 -0.737 0.413
H 1.388 2.502 -1.057
C 0.789 1.873 -1.715
H -0.944 -1.259 -0.348
H 2.024 0.125 -1.544
C -1.715 -1.822 2.168
C 0.609 0.095 0.040
C 0.978 0.396 -1.376
C -0.730 -0.996 1.797
SMILES: C=C/C=C/CC

16
C6H10
C 1.929 -0.953 -1.142
H 0.726 1.652 -1.153
C 0.417 0.907 -0.427
C 1.485 -0.048 0.007
C -2.777 0.078 1.258
H -1.523 1.673 -0.459
H 1.147 -0.656 0.844
H -0.874 -0.779 1.338
H 1.101 -1.574 -1.480
H -3.210 -0.620 1.960
H 2.344 0.525 0.363
H 2.270 -0.362 -1.992
H 2.745 -1.605 -0.835
H -3.424 0.842 0.850
C -0.868 0.918 -0.038
C -1.487 0.002 0.906
SMILES: C=C/C=C\CC

14
C6H7N
C -1.662 -2.251 -0.293
C 0.552 0.498 0.736
N 0.933 2.201 -2.282
H 0.948 2.601 0.831
H -1.808 -2.033 -1.342
C -0.894 -1.468 0.473
H 2.350 1.627 0.456
C 1.091 2.002 -1.155
C 1.280 1.727 0.268
H -0.762 -1.703 1.523
C -0.210 -0.289 -0.031
H 0.679 0.263 1.787
H -2.158 -3.121 0.111
H -0.339 -0.054 -1.082
SMILES: C=C/C=C/CC#N

16
C6H8O2
O -2.064 -2.739 -0.057
C 1.716 0.791 0.391
C -0.697 -0.876 -0.512
C 0.448 1.327 -0.074
C 2.741 1.567 0.766
O -3.064 -0.736 -0.025
C -0.619 0.616 -0.466
H -1.508 1.140 -0.790
H 0.375 2.408 -0.102
H 2.663 2.645 0.737
H -2.973 -2.998 0.139
H 0.019 -1.361 0.148
H 3.674 1.142 1.106
C -2.069 -1.394 -0.169
H 1.836 -0.285 0.427
H -0.478 -1.248 -1.518
SMILES: C=C/C=C\CC(=O)O

13
C5H7Cl
H -0.787 1.636 -1.752
H 0.945 0.293 -0.853
C -1.525 1.363 -1.004
C 0.292 -0.032 -0.049
Cl -2.910 0.624 -1.883
C -0.969 0.415 -0.006
C 2.129 -1.362 0.894
H 0.203 -1.275 1.727
H -1.636 0.089 0.784
H -1.923 2.260 -0.539
H 2.522 -2.036 1.639
H 2.799 -1.037 0.109
C 0.860 -0.938 0.933
SMILES: C=C/C=C/CCl

12
C4H7N
H 0.534 -0.157 -1.237
C 0.779 0.791 0.626
H 2.215 1.549 -0.593
H -2.592 -2.117 -0.352
H 0.396 0.916 1.631
N 1.970 1.461 0.379
H -1.373 -1.767 -1.696
H 2.080 2.329 0.875
H -1.407 -0.619 1.147
C -1.707 -1.594 -0.682
C -1.043 -0.765 0.135
C 0.147 -0.027 -0.232
SMILES: C=C/C=C/N